Bonds broken and formed, calculated (gas phase, 298.15 K, bond dissociation enthalpies in kcal/mol, ±0.5 kcal/mol):

C=CCNC=CC(C)(C)C + chloromethane, CCl -> methane, C + C=CC(Cl)NC=CC(C)(C)C; broken H-C in C=CCNC=CC(C)(C)C 76.9, C-Cl in chloromethane, CCl 83.6; formed H-C in methane, C 104.7, C-Cl in C=CC(Cl)NC=CC(C)(C)C 65.3; ΔH 160.5 - 170.0 = -9.5 kcal/mol